Molecules relaxed and distorted, calculated positions (Å). Atoms in the order of the SMILES, hydrogens last

COC/C=C\C(=O)OC

32.8 kJ/mol higher:
atom	x (Å)	y (Å)	z (Å)
C1	-2.795	0.879	-2.236
O2	-2.229	1.368	-1.019
C3	-1.100	0.584	-0.646
C4	-0.582	1.162	0.632
C5	0.486	0.731	1.318
C6	1.271	-0.434	0.899
O7	1.002	-1.141	-0.052
O8	2.238	-0.728	1.776
C9	3.043	-1.829	1.422
H10	-2.075	0.870	-2.985
H11	-3.142	-0.093	-2.056
H12	-3.649	1.561	-2.425
H13	-0.385	0.530	-1.393
H14	-1.449	-0.499	-0.465
H15	-1.110	2.045	0.983
H16	0.801	1.236	2.191
H17	2.442	-2.719	1.539
H18	3.477	-1.757	0.418
H19	3.893	-1.824	2.123

Relaxed:
atom	x (Å)	y (Å)	z (Å)
C1	-2.809	0.889	-2.208
O2	-2.228	1.379	-1.021
C3	-1.141	0.574	-0.620
C4	-0.575	1.179	0.622
C5	0.479	0.739	1.318
C6	1.239	-0.455	0.919
O7	0.992	-1.161	-0.031
O8	2.269	-0.678	1.754
C9	3.053	-1.830	1.429
H10	-2.086	0.890	-3.028
H11	-3.182	-0.130	-2.073
H12	-3.637	1.545	-2.459
H13	-0.380	0.524	-1.408
H14	-1.465	-0.458	-0.439
H15	-1.094	2.065	0.965
H16	0.812	1.257	2.205
H17	2.454	-2.732	1.525
H18	3.425	-1.759	0.410
H19	3.872	-1.836	2.139

C=C/C=C/c1ccncc1

179.6 kJ/mol higher:
atom	x (Å)	y (Å)	z (Å)
C1	-0.109	3.886	0.818
C2	-0.422	2.743	1.026
C3	-0.018	1.527	0.336
C4	-0.457	0.321	0.659
C5	-0.154	-0.943	-0.083
C6	0.793	-0.990	-1.087
C7	1.093	-2.269	-1.788
N8	0.535	-3.373	-1.353
C9	-0.276	-3.310	-0.333
C10	-0.650	-2.155	0.344
H11	0.725	4.137	-0.002
H12	-0.370	4.733	1.350
H13	-1.109	2.527	1.931
H14	0.664	1.581	-0.532
H15	-1.068	0.135	1.445
H16	1.195	-0.111	-1.518
H17	1.729	-2.285	-2.542
H18	-0.746	-4.344	-0.005
H19	-1.286	-2.185	1.174

Relaxed:
atom	x (Å)	y (Å)	z (Å)
C1	-0.011	3.943	0.809
C2	-0.443	2.706	1.086
C3	-0.031	1.530	0.347
C4	-0.472	0.293	0.633
C5	-0.104	-0.938	-0.064
C6	0.781	-0.989	-1.144
C7	1.063	-2.211	-1.735
N8	0.539	-3.376	-1.339
C9	-0.305	-3.325	-0.307
C10	-0.652	-2.152	0.351
H11	0.682	4.123	-0.001
H12	-0.342	4.796	1.381
H13	-1.139	2.550	1.903
H14	0.664	1.689	-0.469
H15	-1.166	0.172	1.458
H16	1.252	-0.095	-1.529
H17	1.746	-2.260	-2.574
H18	-0.723	-4.272	0.012
H19	-1.343	-2.184	1.182

COC/C=C/C=C\C=C/CC#N

54.4 kJ/mol higher:
atom	x (Å)	y (Å)	z (Å)
C1	-1.716	-4.211	-0.990
O2	-0.951	-3.084	-0.611
C3	0.355	-3.450	-0.188
C4	1.128	-2.171	0.233
C5	0.646	-0.921	0.124
C6	1.470	0.236	0.462
C7	1.054	1.516	0.434
C8	-0.289	1.944	-0.049
C9	-0.689	3.258	-0.123
C10	0.168	4.459	0.190
C11	-0.392	5.244	1.286
N12	-0.840	5.889	2.194
H13	-1.176	-4.816	-1.813
H14	-1.820	-4.863	-0.140
H15	-2.639	-3.925	-1.386
H16	0.912	-3.979	-0.932
H17	0.264	-4.058	0.726
H18	2.097	-2.357	0.566
H19	-0.370	-0.836	-0.297
H20	2.432	-0.008	0.804
H21	1.721	2.240	0.713
H22	-0.981	1.184	-0.289
H23	-1.693	3.454	-0.395
H24	0.198	5.116	-0.686
H25	1.198	4.180	0.416

Relaxed:
atom	x (Å)	y (Å)	z (Å)
C1	-1.685	-4.226	-0.995
O2	-0.941	-3.081	-0.651
C3	0.338	-3.418	-0.181
C4	1.104	-2.193	0.180
C5	0.630	-0.945	0.081
C6	1.422	0.212	0.448
C7	1.033	1.504	0.396
C8	-0.276	1.964	-0.028
C9	-0.679	3.241	-0.117
C10	0.166	4.451	0.175
C11	-0.378	5.237	1.286
N12	-0.817	5.855	2.159
H13	-1.189	-4.797	-1.784
H14	-1.829	-4.878	-0.127
H15	-2.653	-3.888	-1.351
H16	0.885	-3.986	-0.947
H17	0.257	-4.075	0.697
H18	2.111	-2.360	0.547
H19	-0.378	-0.807	-0.288
H20	2.428	0.004	0.797
H21	1.754	2.248	0.707
H22	-1.002	1.207	-0.290
H23	-1.695	3.448	-0.426
H24	0.200	5.102	-0.702
H25	1.192	4.184	0.416

CC(=O)O/C=C\C=C/c1ccc([N+](=O)[O-])cc1

Relaxed:
atom	x (Å)	y (Å)	z (Å)
C1	5.529	1.230	-1.357
C2	4.208	1.110	-2.047
O3	4.009	1.193	-3.225
O4	3.218	0.893	-1.128
C5	1.932	0.788	-1.609
C6	0.920	0.555	-0.768
C7	1.070	0.446	0.670
C8	0.112	0.105	1.553
C9	-1.260	-0.324	1.256
C10	-1.568	-1.157	0.174
C11	-2.873	-1.556	-0.072
C12	-3.873	-1.119	0.783
N13	-5.256	-1.541	0.531
O14	-5.466	-2.236	-0.451
O15	-6.113	-1.170	1.319
C16	-3.608	-0.312	1.879
C17	-2.297	0.074	2.110
H18	5.516	2.099	-0.702
H19	6.313	1.335	-2.097
H20	5.703	0.352	-0.740
H21	1.829	0.904	-2.675
H22	-0.064	0.488	-1.209
H23	2.041	0.710	1.067
H24	0.359	0.169	2.607
H25	-0.775	-1.524	-0.461
H26	-3.122	-2.204	-0.897
H27	-4.414	-0.007	2.525
H28	-2.068	0.700	2.962

276.1 kJ/mol higher:
atom	x (Å)	y (Å)	z (Å)
C1	5.529	1.230	-1.357
C2	4.208	1.110	-2.047
O3	4.009	1.193	-3.225
O4	3.218	0.893	-1.128
C5	1.932	0.788	-1.609
C6	0.920	0.555	-0.768
C7	1.070	0.446	0.670
C8	0.112	0.105	1.553
C9	-1.260	-0.324	1.256
C10	-1.568	-1.157	0.174
C11	-2.873	-1.556	-0.072
C12	-3.873	-1.119	0.783
N13	-5.256	-1.541	0.531
O14	-5.466	-2.236	-0.451
O15	-6.113	-1.170	1.319
C16	-3.608	-0.312	1.879
C17	-2.365	-0.115	1.855
H18	5.516	2.099	-0.702
H19	6.313	1.335	-2.097
H20	5.703	0.352	-0.740
H21	1.829	0.904	-2.675
H22	-0.064	0.488	-1.209
H23	2.041	0.710	1.067
H24	0.359	0.169	2.607
H25	-0.775	-1.524	-0.461
H26	-3.122	-2.204	-0.897
H27	-4.414	-0.007	2.525
H28	-2.068	0.700	2.962

C=C[C@H](N/C=C/P(C)C)C(=O)OC

218.8 kJ/mol higher:
atom	x (Å)	y (Å)	z (Å)
C1	2.047	1.285	1.052
C2	1.123	1.554	0.144
C3	0.623	0.663	-0.984
N4	0.977	-0.645	-0.960
C5	0.382	-1.511	-0.088
C6	-0.508	-1.303	0.823
P7	-1.302	-2.683	1.776
C8	-3.076	-2.122	1.702
C9	-0.957	-2.126	3.500
C10	1.033	1.287	-2.368
O11	1.570	0.701	-3.232
O12	0.580	2.562	-2.525
C13	1.004	3.137	-3.784
H14	2.337	1.840	1.703
H15	2.285	0.182	0.962
H16	0.763	2.619	0.096
H17	-0.472	0.817	-0.930
H18	1.403	-0.914	-1.791
H19	0.585	-2.585	-0.326
H20	-0.675	-0.273	1.071
H21	-3.196	-1.094	1.884
H22	-3.595	-2.831	2.348
H23	-3.439	-2.291	0.638
H24	0.156	-2.255	3.744
H25	-1.587	-2.686	4.189
H26	-1.240	-1.054	3.657
H27	1.973	3.123	-3.843
H28	0.472	2.557	-4.636
H29	0.480	4.089	-3.724

Relaxed:
atom	x (Å)	y (Å)	z (Å)
C1	2.020	1.185	1.000
C2	1.145	1.605	0.092
C3	0.588	0.722	-1.003
N4	1.015	-0.645	-0.934
C5	0.355	-1.558	-0.152
C6	-0.525	-1.290	0.832
P7	-1.264	-2.639	1.762
C8	-3.039	-2.162	1.675
C9	-0.933	-2.074	3.482
C10	0.992	1.271	-2.361
O11	1.624	0.659	-3.184
O12	0.556	2.522	-2.525
C13	0.919	3.120	-3.778
H14	2.384	1.854	1.766
H15	2.378	0.165	0.996
H16	0.776	2.623	0.099
H17	-0.508	0.781	-0.956
H18	1.458	-0.980	-1.774
H19	0.617	-2.587	-0.368
H20	-0.766	-0.261	1.087
H21	-3.189	-1.115	1.946
H22	-3.619	-2.787	2.354
H23	-3.409	-2.321	0.664
H24	0.130	-2.174	3.697
H25	-1.484	-2.700	4.184
H26	-1.228	-1.034	3.629
H27	2.000	3.172	-3.866
H28	0.520	2.536	-4.603
H29	0.485	4.112	-3.761

Cc1ccc([C@H]2N[C@H]2Br)cc1

176.8 kJ/mol higher:
atom	x (Å)	y (Å)	z (Å)
C1	0.625	0.432	3.422
C2	0.402	0.179	1.953
C3	1.494	-0.418	1.200
C4	1.145	-0.673	-0.157
C5	-0.146	-0.398	-0.723
C6	-0.169	-0.663	-2.072
N7	-1.621	-0.447	-2.747
C8	-0.473	0.411	-3.184
Br9	-0.566	2.232	-2.752
C10	-0.999	0.186	0.097
C11	-0.865	0.404	1.396
H12	-0.226	0.128	4.071
H13	1.596	-0.025	3.822
H14	0.710	1.504	3.578
H15	2.378	-0.647	1.622
H16	2.028	-1.049	-0.792
H17	0.289	-1.524	-2.522
H18	-1.782	-1.177	-3.416
H19	-0.083	0.238	-4.127
H20	-2.076	0.364	-0.409
H21	-1.606	0.813	2.049

Relaxed:
atom	x (Å)	y (Å)	z (Å)
C1	0.638	0.463	3.435
C2	0.401	0.149	1.984
C3	1.410	-0.387	1.187
C4	1.189	-0.656	-0.158
C5	-0.047	-0.391	-0.739
C6	-0.241	-0.668	-2.183
N7	-1.581	-0.444	-2.754
C8	-0.495	0.393	-3.192
Br9	-0.570	2.242	-2.718
C10	-1.065	0.139	0.051
C11	-0.838	0.403	1.395
H12	-0.184	0.101	4.051
H13	1.559	0.005	3.791
H14	0.716	1.539	3.591
H15	2.379	-0.599	1.624
H16	1.985	-1.077	-0.760
H17	0.326	-1.511	-2.563
H18	-1.819	-1.130	-3.459
H19	-0.098	0.281	-4.189
H20	-2.028	0.338	-0.396
H21	-1.639	0.811	2.000